## Geometry, calculated (gas phase, Å, at the energy minimum)

### CC(=O)c1cncc(O)c1, C7H7NO2

Rotational constants (GHz): 2.707, 0.952, 0.707

17
CC(=O)c1cncc(O)c1 C7H7NO2
C -0.65 2.27 -1.54
C 0.39 1.24 -1.18
O 1.49 1.25 -1.69
C 0.04 0.19 -0.18
C -1.20 0.12 0.44
N -1.52 -0.82 1.33
C -0.60 -1.72 1.65
C 0.68 -1.72 1.08
O 1.53 -2.70 1.49
C 1.01 -0.75 0.16
H -0.23 2.95 -2.28
H -0.95 2.83 -0.65
H -1.54 1.79 -1.94
H -1.98 0.84 0.21
H -0.86 -2.48 2.37
H 2.38 -2.59 1.05
H 1.98 -0.71 -0.32

### CN(C)C[C@@H](S)C(=O)NC[N+](=O)[O-], C6H13N3O3S

Rotational constants (GHz): 0.832, 0.522, 0.373

26
CN(C)C[C@@H](S)C(=O)NC[N+](=O)[O-] C6H13N3O3S
C 2.26 -0.92 -1.11
N 0.83 -0.72 -0.91
C 0.08 -1.61 -1.79
C 0.46 0.67 -1.17
C 0.74 1.58 0.04
S 0.74 3.32 -0.47
C -0.28 1.33 1.14
O -1.02 2.17 1.62
N -0.29 0.02 1.56
C -1.37 -0.41 2.36
N -2.65 -0.63 1.54
O -2.59 -0.53 0.33
O -3.64 -0.92 2.19
H 2.56 -0.72 -2.15
H 2.83 -0.25 -0.46
H 2.53 -1.94 -0.86
H -0.98 -1.51 -1.58
H 0.38 -2.64 -1.60
H 0.25 -1.39 -2.85
H 0.99 1.07 -2.04
H -0.61 0.71 -1.38
H 1.73 1.35 0.44
H -0.26 3.66 0.35
H 0.14 -0.63 0.90
H -1.65 0.33 3.10
H -1.18 -1.38 2.82

### N#C[C@@H](O)[C@@H](O)C=O, C4H5NO3

Rotational constants (GHz): 3.262, 1.536, 1.302

13
N#C[C@@H](O)[C@@H](O)C=O C4H5NO3
N -0.88 -1.77 -2.27
C -0.83 -1.34 -1.20
C -0.77 -0.72 0.13
O 0.04 -1.51 0.96
C -0.20 0.71 0.01
O -0.21 1.25 1.30
C 1.21 0.70 -0.54
O 2.10 1.23 0.07
H -1.79 -0.64 0.51
H 0.12 -1.02 1.79
H -0.84 1.28 -0.67
H 0.68 1.62 1.43
H 1.37 0.21 -1.51

### N#C[C@@H](O)[C@H](O)C=O, C4H5NO3

Rotational constants (GHz): 4.525, 1.293, 1.193

13
N#C[C@@H](O)[C@H](O)C=O C4H5NO3
N -1.65 2.41 -1.38
C -0.82 1.66 -1.06
C 0.22 0.69 -0.67
O 1.20 1.28 0.15
C -0.41 -0.51 0.04
O -0.92 -0.09 1.27
C 0.63 -1.59 0.23
O 0.85 -2.05 1.33
H 0.72 0.36 -1.58
H 0.79 1.43 1.01
H -1.21 -0.92 -0.60
H -0.56 -0.71 1.93
H 1.16 -1.95 -0.66

### C=CCC/C(C#N)=N/C, C7H10N2

Rotational constants (GHz): 2.092, 1.146, 1.065

19
C=CCC/C(C#N)=N/C C7H10N2
C -2.11 -1.37 -0.41
C -1.99 -0.05 -0.30
C -1.18 0.81 -1.22
C -0.01 1.48 -0.50
C 0.92 0.49 0.12
C 1.49 -0.50 -0.79
N 1.92 -1.27 -1.54
N 1.18 0.50 1.37
C 2.07 -0.50 1.93
H -1.62 -1.91 -1.21
H -2.69 -1.94 0.30
H -2.48 0.46 0.53
H -1.80 1.59 -1.66
H -0.80 0.20 -2.05
H 0.55 2.10 -1.21
H -0.37 2.13 0.30
H 2.47 -1.21 1.21
H 1.53 -1.03 2.71
H 2.90 0.03 2.41